# Isomers, computed (isolated molecules, 298.15 K)

## C11H11NO2S (±0.7 kcal/mol)

isomer,ΔH relative to the lowest isomer listed (kcal/mol)
Cc1ccc([C@@H]2C(=O)NC(=O)[C@H]2S)cc1,0.0
O=C1NC(=O)[C@@H](C2CC2)[C@@H]1c1cccs1,26.0
CS(=O)(=O)c1ccc(-c2ccccc2)[nH]1,31.3
C=Cc1ccc2c(S(C)(=O)=O)c[nH]c2c1,37.4
CS(=O)(=O)/C=C/Cc1ccc(C#N)cc1,48.4
C=C(C)CC(=S)c1ccc([N+](=O)[O-])cc1,105.7

## C11H16N2O2 (±0.2 kcal/mol)

isomer,ΔH relative to the lowest isomer listed (kcal/mol)
CO/C(Cc1ccc(N)cc1)=N/CCO,0.0
CO/C(Cc1ccc(N)cc1)=N\CCO,3.3